## Deprotonation enthalpies, computed (isolated molecules, 298.15 K, ±2 kJ/mol)

### CONC(=S)NC(F)(F)F

| ion formed | atom | deprotonation enthalpy (kJ/mol) |
| --- | --- | --- |
| CONC(=S)[N-]C(F)(F)F | N | 1364 |
| CO[N-]C(=S)NC(F)(F)F | N | 1375 |

### CONC(=S)Nc1ccc(C(F)(F)F)cc1

| ion formed | atom | deprotonation enthalpy (kJ/mol) |
| --- | --- | --- |
| CO[N-]C(=S)Nc1ccc(C(F)(F)F)cc1 | N | 1371 |
| CONC(=S)[N-]c1ccc(C(F)(F)F)cc1 | N | 1377 |

### COc1ccc(NC(=S)NS(C)=O)cc1

| ion formed | atom | deprotonation enthalpy (kJ/mol) |
| --- | --- | --- |
| COc1ccc(NC(=S)[N-]S(C)=O)cc1 | N | 1356 |
| COc1ccc([N-]C(=S)NS(C)=O)cc1 | N | 1382 |

### COc1ccc(NC(N)=S)cc1

| ion formed | atom | deprotonation enthalpy (kJ/mol) |
| --- | --- | --- |
| COc1ccc([N-]C(N)=S)cc1 | N | 1426 |
| COc1ccc(NC([NH-])=S)cc1 | N | 1426 |